Enthalpies of homolysis, calculated (gas phase, 298.15 K, some bonds left out, ±0.5 kcal/mol)

**OC1CC(F)O1**

bond: radicals formed | enthalpy of homolysis (kcal/mol)
C-O: hydroxyl radical ([OH]) + FC1C[CH]O1 | 102.4
C-F: OC1C[CH]O1 + fluorine atom ([F]) | 119.3
O-H: [O]C1CC(F)O1 + hydrogen atom ([H]) | 103.8
C-H: O[C]1CC(F)O1 + hydrogen atom ([H]) | 97.5
C-H: OC1[CH]C(F)O1 + hydrogen atom ([H]) | 105.4
C-H: OC1C[C](F)O1 + hydrogen atom ([H]) | 100.2

**CC(=O)C(=O)Cc1ccc(F)cc1**

C-C: methyl radical ([CH3]) + O=[C]C(=O)Cc1ccc(F)cc1 | 84.8
C-C: acetyl radical (C[C]=O) + O=[C]Cc1ccc(F)cc1 | 74.4
C-C: CC(=O)[C]=O + [CH2]c1ccc(F)cc1 | 72.0
C-C: [CH2]C(=O)C(C)=O + Fc1cc[c]cc1 | 96.4
C-F: CC(=O)C(=O)Cc1cc[c]cc1 + fluorine atom ([F]) | 126.6
C-H: [CH2]C(=O)C(=O)Cc1ccc(F)cc1 + hydrogen atom ([H]) | 95.2
C-H: CC(=O)C(=O)[CH]c1ccc(F)cc1 + hydrogen atom ([H]) | 81.8
C-H: CC(=O)C(=O)Cc1[c]cc(F)cc1 + hydrogen atom ([H]) | 113.4
C-H: CC(=O)C(=O)Cc1c[c]c(F)cc1 + hydrogen atom ([H]) | 115.3

**Cc1cccc(C(=O)OCF)c1**

C-C: methyl radical ([CH3]) + O=C(OCF)c1c[c]ccc1 | 103.8
C-C: Cc1c[c]ccc1 + O=[C]OCF | 107.8
C-O: Cc1cccc([C]=O)c1 + [O]CF | 94.7
C-O: Cc1cccc(C([O])=O)c1 + [CH2]F | 93.6
C-F: [CH2]OC(=O)c1cccc(C)c1 + fluorine atom ([F]) | 114.6
C-H: [CH2]c1cccc(C(=O)OCF)c1 + hydrogen atom ([H]) | 90.1
C-H: Cc1[c]ccc(C(=O)OCF)c1 + hydrogen atom ([H]) | 112.7
C-H: Cc1c[c]cc(C(=O)OCF)c1 + hydrogen atom ([H]) | 112.9
C-H: Cc1cc[c]c(C(=O)OCF)c1 + hydrogen atom ([H]) | 114.1
C-H: Cc1cccc(C(=O)O[CH]F)c1 + hydrogen atom ([H]) | 101.2
C-H: Cc1[c]c(C(=O)OCF)ccc1 + hydrogen atom ([H]) | 113.7

**CP(C)C(O)(C#N)Cc1ccc(C(F)(F)F)cc1**

C-P: methyl radical ([CH3]) + C[P]C(O)(C#N)Cc1ccc(C(F)(F)F)cc1 | 76.1
C-P: C[P]C + N#C[C](O)Cc1ccc(C(F)(F)F)cc1 | 61.2
C-O: CP(C)[C](C#N)Cc1ccc(C(F)(F)F)cc1 + hydroxyl radical ([OH]) | 81.7
C-C: CP(C)[C](O)Cc1ccc(C(F)(F)F)cc1 + [C]#N | 110.4
C-C: CP(C)[C](O)C#N + [CH2]c1ccc(C(F)(F)F)cc1 | 64.2
C-C: [CH2]C(O)(C#N)P(C)C + FC(F)(F)c1cc[c]cc1 | 104.4
C-C: CP(C)C(O)(C#N)Cc1cc[c]cc1 + F[C](F)F | 110.3
C-F: CP(C)C(O)(C#N)Cc1ccc([C](F)F)cc1 + fluorine atom ([F]) | 118.9
C-H: [CH2]P(C)C(O)(C#N)Cc1ccc(C(F)(F)F)cc1 + hydrogen atom ([H]) | 99.2
O-H: CP(C)C([O])(C#N)Cc1ccc(C(F)(F)F)cc1 + hydrogen atom ([H]) | 97.1
C-H: CP(C)C(O)(C#N)[CH]c1ccc(C(F)(F)F)cc1 + hydrogen atom ([H]) | 92.0
C-H: CP(C)C(O)(C#N)Cc1[c]cc(C(F)(F)F)cc1 + hydrogen atom ([H]) | 113.9
C-H: CP(C)C(O)(C#N)Cc1c[c]c(C(F)(F)F)cc1 + hydrogen atom ([H]) | 114.4

**CC(=[N+]=[N-])Oc1ccccc1**

C-C: methyl radical ([CH3]) + [N-]=[N+]=[C]Oc1ccccc1 | 77.4
C-O: CC([O])=[N+]=[N-] + phenyl radical ([c]1ccccc1) | 44.1
C-H: [CH2]C(=[N+]=[N-])Oc1ccccc1 + hydrogen atom ([H]) | 67.9
C-H: CC(=[N+]=[N-])Oc1[c]cccc1 + hydrogen atom ([H]) | 113.3
C-H: CC(=[N+]=[N-])Oc1c[c]ccc1 + hydrogen atom ([H]) | 112.6
C-H: CC(=[N+]=[N-])Oc1cc[c]cc1 + hydrogen atom ([H]) | 113.7

**COc1ccc([SiH2]C)cc1**

C-O: methyl radical ([CH3]) + C[SiH2]c1ccc([O])cc1 | 65.5
C-O: methoxy radical (C[O]) + C[SiH2]c1cc[c]cc1 | 102.0
C-Si: COc1cc[c]cc1 + C[SiH2] | 101.3
C-Si: COc1ccc([SiH2])cc1 + methyl radical ([CH3]) | 88.2
C-H: [CH2]Oc1ccc([SiH2]C)cc1 + hydrogen atom ([H]) | 97.7
C-H: COc1[c]cc([SiH2]C)cc1 + hydrogen atom ([H]) | 112.2
C-H: COc1c[c]c([SiH2]C)cc1 + hydrogen atom ([H]) | 110.8
Si-H: COc1ccc([SiH]C)cc1 + hydrogen atom ([H]) | 91.5
C-H: [CH2][SiH2]c1ccc(OC)cc1 + hydrogen atom ([H]) | 101.4

**NCc1cccc2cc[nH]c12**

C-N: amino radical ([NH2]) + [CH2]c1cccc2cc[nH]c12 | 75.3
C-C: [CH2]N + [c]1cccc2cc[nH]c12 | 99.5
N-H: [NH]Cc1cccc2cc[nH]c12 + hydrogen atom ([H]) | 100.7
C-H: N[CH]c1cccc2cc[nH]c12 + hydrogen atom ([H]) | 83.8
C-H: NCc1[c]ccc2cc[nH]c12 + hydrogen atom ([H]) | 112.9
C-H: NCc1c[c]cc2cc[nH]c12 + hydrogen atom ([H]) | 112.9
C-H: NCc1cc[c]c2cc[nH]c12 + hydrogen atom ([H]) | 113.0
C-H: NCc1cccc2[c]c[nH]c12 + hydrogen atom ([H]) | 119.7
C-H: NCc1cccc2c[c][nH]c12 + hydrogen atom ([H]) | 118.7
N-H: NCc1cccc2c1[N]C=C2 + hydrogen atom ([H]) | 94.2

**NC=COCOC(F)(F)F**

C-N: amino radical ([NH2]) + [CH]=COCOC(F)(F)F | 102.6
C-O: [CH]=CN + [O]COC(F)(F)F | 98.9
C-O: NC=C[O] + [CH2]OC(F)(F)F | 53.1
C-O: [CH2]OC=CN + [O]C(F)(F)F | 99.0
C-O: NC=COC[O] + F[C](F)F | 101.6
C-F: NC=COCO[C](F)F + fluorine atom ([F]) | 127.6
N-H: [NH]C=COCOC(F)(F)F + hydrogen atom ([H]) | 86.1
C-H: N[C]=COCOC(F)(F)F + hydrogen atom ([H]) | 107.1
C-H: NC=[C]OCOC(F)(F)F + hydrogen atom ([H]) | 113.4
C-H: NC=CO[CH]OC(F)(F)F + hydrogen atom ([H]) | 99.1